Conformers, calculated (isolated molecules, atoms numbered as in the SMILES, hydrogens last, ±0.4 kJ/mol):

CC(C)[C@H]1C[C@H]([C@@H](C)CCN)CCN(C(=O)O)[C@@H]2OCS[C@@H]12

conformer: shape | relative energy (kJ/mol)
- 1: C1-C2-C4-C5 47°; C5-C6-C7-C8 167°; C6-C7-C9-C10 169°; C7-C9-C10-N11 -176°; C9-C10-N11-H42 -177° | 0.0
- 2: C1-C2-C4-C5 53°; C5-C6-C7-C8 63°; C6-C7-C9-C10 -75°; C7-C9-C10-N11 55°; C9-C10-N11-H42 178° | 11.1
- 3: C1-C2-C4-C5 78°; C5-C6-C7-C8 -70°; C6-C7-C9-C10 55°; C7-C9-C10-N11 59°; C9-C10-N11-H42 -71° | 15.3
- 4: C1-C2-C4-C5 77°; C5-C6-C7-C8 157°; C6-C7-C9-C10 156°; C7-C9-C10-N11 179°; C9-C10-N11-H42 -65° | 17.2
- 5: C1-C2-C4-C5 -176°; C5-C6-C7-C8 43°; C6-C7-C9-C10 162°; C7-C9-C10-N11 -65°; C9-C10-N11-H42 74° | 18.3

CC(C)[C@H]1C[C@@H]([C@H](C)c2cc[nH]n2)[C@H]2C[C@@]2(C#N)C1

- 1: C1-C2-C4-C5 73°; C5-C6-C7-C8 -57°; C6-C7-C9-C10 65° | 0.0
- 2: C1-C2-C4-C5 74°; C5-C6-C7-C8 -56°; C6-C7-C9-C10 -125° | 0.3
- 3: C1-C2-C4-C5 -60°; C5-C6-C7-C8 -57°; C6-C7-C9-C10 -118° | 0.6
- 4: C1-C2-C4-C5 -50°; C5-C6-C7-C8 -169°; C6-C7-C9-C10 -82° | 1.6
- 5: C1-C2-C4-C5 -176°; C5-C6-C7-C8 -170°; C6-C7-C9-C10 -82° | 2.2

CC(C)[C@H]1C[C@H](C(F)(F)F)CN1

- 1: C1-C2-C4-C5 63°; C5-C6-C7-F8 65° | 0.0
- 2: C1-C2-C4-C5 -179°; C5-C6-C7-F8 -54° | 2.3
- 3: C1-C2-C4-C5 -59°; C5-C6-C7-F8 -55° | 4.4
- 4: C1-C2-C4-C5 62°; C5-C6-C7-F8 66° | 6.9
- 5: C1-C2-C4-C5 167°; C5-C6-C7-F8 66° | 7.1

CC(C)[C@H]1C[C@H](C(F)(F)F)c2nccnc21

- 1: C1-C2-C4-C5 63°; C5-C6-C7-F8 -175° | 0.0
- 2: C1-C2-C4-C5 -72°; C5-C6-C7-F8 -175° | 2.7
- 3: C1-C2-C4-C5 -173°; C5-C6-C7-F8 54° | 6.4

CC(C)[C@H]1C[C@H](C(N)=O)[C@H](Cl)N1

- 1: C1-C2-C4-C5 65°; C5-C6-C7-N8 -175°; C6-C7-N8-H24 170° | 0.0
- 2: C1-C2-C4-C5 -57°; C5-C6-C7-N8 -147°; C6-C7-N8-H24 33° | 0.9
- 3: C1-C2-C4-C5 -55°; C5-C6-C7-N8 -148°; C6-C7-N8-H24 34° | 1.2
- 4: C1-C2-C4-C5 -57°; C5-C6-C7-N8 -24°; C6-C7-N8-H24 -26° | 2.4
- 5: C1-C2-C4-C5 -55°; C5-C6-C7-N8 -29°; C6-C7-N8-H24 -169° | 3.0

CC(C)[C@H]1C[C@@H](C(N)=O)[C@H](Cl)N1

- 1: C1-C2-C4-C5 -173°; C5-C6-C7-N8 74°; C6-C7-N8-H24 -176°; hydrogen bond N8-H···N12 2.20 Å | 0.0
- 2: C1-C2-C4-C5 -63°; C5-C6-C7-N8 79°; C6-C7-N8-H24 -173°; hydrogen bond N8-H···N12 2.23 Å | 4.3
- 3: C1-C2-C4-C5 -61°; C5-C6-C7-N8 -178°; C6-C7-N8-H24 173° | 9.2
- 4: C1-C2-C4-C5 -175°; C5-C6-C7-N8 -65°; C6-C7-N8-H24 -177° | 9.7
- 5: C1-C2-C4-C5 -179°; C5-C6-C7-N8 -173°; C6-C7-N8-H24 -172° | 17.7